Bond lengths and angles (computed, isolated molecules, atoms numbered as in the SMILES, hydrogens last)

**NC(=O)c1nnc(C(=O)N[C@@]23CCC[C@@]2(CC(F)(F)F)NCC3)[nH]1**

bond: length (Å)
- N1-C2: 1.345
- C2=O3: 1.217
- C2-C4: 1.482
- C4:N5: 1.314
- N5:N6: 1.371
- N6:C7: 1.314
- C7-C8: 1.485
- C8=O9: 1.225
- C8-N10: 1.341
- N10-C11: 1.469
- C11-C12: 1.520
- C12-C13: 1.560
- C13-C14: 1.562
- C14-C15: 1.530
- C15-C16: 1.552
- C16-C17: 1.508
- C17-F18: 1.344
- C17-F19: 1.340
- C17-F20: 1.338
- C15-N21: 1.454
- N21-C22: 1.491
- C22-C23: 1.558
- C7:N24: 1.351
- N24:C4: 1.350
- C15-C11: 1.539
- C23-C11: 1.525
- N1-H25: 1.002
- N1-H26: 1.004
- N10-H27: 1.012
- C12-H28: 1.085
- C12-H29: 1.090
- C13-H30: 1.088
- C13-H31: 1.089
- C14-H32: 1.087
- C14-H33: 1.087
- C16-H34: 1.088
- C16-H35: 1.088
- N21-H36: 1.009
- C22-H37: 1.091
- C22-H38: 1.088
- C23-H39: 1.086
- C23-H40: 1.088
- N24-H41: 1.007

angle: value (degrees)
- N1-C2-O3: 125.9
- N1-C2-C4: 113.7
- O3-C2-C4: 120.5
- C2-C4-N5: 126.9
- C2-C4-N24: 122.4
- N5-C4-N24: 110.7
- C4-N5-N6: 107.0
- N5-N6-C7: 106.9
- N6-C7-C8: 127.7
- N6-C7-N24: 110.7
- C8-C7-N24: 121.6
- C7-C8-O9: 119.5
- C7-C8-N10: 113.9
- O9-C8-N10: 126.6

**N#Cc1ccc(NC(=O)NN)cc1**

bond: length (Å)
- N1#C2: 1.159
- C2-C3: 1.432
- C3:C4: 1.397
- C4:C5: 1.382
- C5:C6: 1.400
- C6-N7: 1.394
- N7-C8: 1.368
- C8=O9: 1.214
- C8-N10: 1.385
- N10-N11: 1.403
- C6:C12: 1.398
- C12:C13: 1.387
- C13:C3: 1.395
- C4-H14: 1.080
- C5-H15: 1.082
- N7-H16: 1.008
- N10-H17: 1.007
- N11-H18: 1.012
- N11-H19: 1.010
- C12-H20: 1.076
- C13-H21: 1.080

angle: value (degrees)
- N1-C2-C3: 179.8
- C2-C3-C4: 120.2
- C2-C3-C13: 120.4
- C4-C3-C13: 119.5
- C3-C4-C5: 119.8
- C4-C5-C6: 120.7
- C5-C6-N7: 116.9
- C5-C6-C12: 119.6
- N7-C6-C12: 123.5
- C6-N7-C8: 127.6
- N7-C8-O9: 126.2
- N7-C8-N10: 113.3
- O9-C8-N10: 120.4
- C8-N10-N11: 120.0

**CC(=O)CC(=O)OCc1ccccc1**

bond: length (Å)
- C1-C2: 1.504
- C2=O3: 1.208
- C2-C4: 1.529
- C4-C5: 1.503
- C5=O6: 1.204
- C5-O7: 1.344
- O7-C8: 1.447
- C8-C9: 1.500
- C9:C10: 1.393
- C10:C11: 1.391
- C11:C12: 1.390
- C12:C13: 1.392
- C13:C14: 1.389
- C14:C9: 1.395
- C1-H15: 1.090
- C1-H16: 1.085
- C1-H17: 1.093
- C4-H18: 1.086
- C4-H19: 1.089
- C8-H20: 1.087
- C8-H21: 1.086
- C10-H22: 1.081
- C11-H23: 1.081
- C12-H24: 1.081
- C13-H25: 1.081
- C14-H26: 1.083

angle: value (degrees)
- C1-C2-O3: 122.8
- C1-C2-C4: 117.2
- O3-C2-C4: 120.0
- C2-C4-C5: 112.0
- C4-C5-O6: 125.4
- C4-C5-O7: 110.4
- O6-C5-O7: 124.2
- C5-O7-C8: 115.4
- O7-C8-C9: 110.2
- C8-C9-C10: 120.8
- C8-C9-C14: 119.7
- C10-C9-C14: 119.4
- C9-C10-C11: 120.2
- C10-C11-C12: 120.1